Calculated conformers (gas phase, atoms numbered as in the SMILES, hydrogens last, ±0.004 eV):

C[S@](=O)[C@@H](CC=O)Cc1ccc(C(F)(F)F)cc1

conformer: shape | energy above the lowest (eV)
1: C1-S2-C4-C5 63°; S2-C4-C5-C6 -101°; C4-C5-C6-O7 1°; S2-C4-C8-C9 176°; C4-C8-C9-C10 -63° | 0.000
2: C1-S2-C4-C5 121°; S2-C4-C5-C6 -69°; C4-C5-C6-O7 -35°; S2-C4-C8-C9 65°; C4-C8-C9-C10 -103° | 0.019
3: C1-S2-C4-C5 75°; S2-C4-C5-C6 -166°; C4-C5-C6-O7 4°; S2-C4-C8-C9 74°; C4-C8-C9-C10 -104° | 0.028
4: C1-S2-C4-C5 155°; S2-C4-C5-C6 -169°; C4-C5-C6-O7 2°; S2-C4-C8-C9 -84°; C4-C8-C9-C10 -101° | 0.048
5: C1-S2-C4-C5 154°; S2-C4-C5-C6 60°; C4-C5-C6-O7 93°; S2-C4-C8-C9 171°; C4-C8-C9-C10 -79° | 0.094

CN(C)c1nc2c(Oc3cccc(C(F)F)c3)cccc2cc1Cl

1: C1-N2-C4-N5 -124°; C6-C7-O8-C9 59°; C7-O8-C9-C10 -159°; C12-C13-C14-F15 135° | 0.000
2: C1-N2-C4-N5 -124°; C6-C7-O8-C9 60°; C7-O8-C9-C10 31°; C12-C13-C14-F15 -68° | 0.005
3: C1-N2-C4-N5 -123°; C6-C7-O8-C9 -59°; C7-O8-C9-C10 156°; C12-C13-C14-F15 63° | 0.006
4: C1-N2-C4-N5 -124°; C6-C7-O8-C9 59°; C7-O8-C9-C10 30°; C12-C13-C14-F15 -151° | 0.009
5: C1-N2-C4-N5 8°; C6-C7-O8-C9 59°; C7-O8-C9-C10 33°; C12-C13-C14-F15 -129° | 0.011

N#Cc1ccc(/C=C\[C@H](C=O)C2CCC2)cc1

1: C5-C6-C7-C8 -134°; C7-C8-C9-C10 -114°; C8-C9-C10-O11 -113°; C8-C9-C12-C13 -67° | 0.000
2: C5-C6-C7-C8 -129°; C7-C8-C9-C10 -128°; C8-C9-C10-O11 1°; C8-C9-C12-C13 -170° | 0.015
3: C5-C6-C7-C8 -128°; C7-C8-C9-C10 -130°; C8-C9-C10-O11 1°; C8-C9-C12-C13 -171° | 0.016
4: C5-C6-C7-C8 -127°; C7-C8-C9-C10 -136°; C8-C9-C10-O11 -5°; C8-C9-C12-C13 -58° | 0.043
5: C5-C6-C7-C8 48°; C7-C8-C9-C10 -111°; C8-C9-C10-O11 4°; C8-C9-C12-C13 -53° | 0.045

O=CC(=O)F

conformer: shape; energy above the lowest (eV)
1: O1-C2-C3-O4 -179°; 0.000
2: O1-C2-C3-O4 0°; 0.055

COc1ccc([C@H]2O[C@@H]2CO)cc1

conformer: shape | energy above the lowest (eV)
1: C1-O2-C3-C4 0°; C5-C6-C7-O8 157°; O8-C9-C10-O11 -39°; C9-C10-O11-H23 48° | 0.000
2: C1-O2-C3-C4 179°; C5-C6-C7-O8 161°; O8-C9-C10-O11 -40°; C9-C10-O11-H23 49° | 0.003
3: C1-O2-C3-C4 180°; C5-C6-C7-O8 -23°; O8-C9-C10-O11 72°; C9-C10-O11-H23 -58° | 0.040
4: C1-O2-C3-C4 1°; C5-C6-C7-O8 -21°; O8-C9-C10-O11 72°; C9-C10-O11-H23 -58° | 0.041

CS(=O)(=O)[C@@H]1CC[C@H]([SiH3])CC1

1: C1-S2-C5-C6 -66°; S2 on C5 axial; Si9 on C8 equatorial | 0.000
2: C1-S2-C5-C6 54°; S2 on C5 axial; Si9 on C8 equatorial | 0.098
3: C1-S2-C5-C6 -179° | 0.157
4: C1-S2-C5-C6 -58° | 0.158
5: C1-S2-C5-C6 -168° | 0.170